# Reaction thermochemistry, calculated (isolated molecules, 298.15 K, ±3 kJ/mol)

reaction	type	reaction enthalpy (kJ/mol)	ΔG (kJ/mol)
C=CC=Nc1cccs1 + Br -> BrCCC=Nc1cccs1	addition of hydrogen bromide to the C=C bond	-57	-14
C=CC=Nc1cccs1 + [H][H] -> C=CCNc1cccs1	hydrogenation of the C=N bond	-71	-36
C=CC=Nc1cccs1 + Cl -> CC(Cl)C=Nc1cccs1	addition of hydrogen chloride to the C=C bond	-52	-8
C=CC=Nc1cccs1 + C -> C=CC + C=Nc1cccs1	exchange of groups with methane	49	41
C=CC=Nc1cccs1 + [H][H] -> CCC=Nc1cccs1	hydrogenation of the C=C bond	-118	-83
C=CC=Nc1cccs1 + BrBr -> BrCC(Br)C=Nc1cccs1	addition of bromine to the C=C bond	-101	-52
C=CC=Nc1cccs1 + C=CC=C -> C1=CCC(C=Nc2cccs2)CC1	Diels-Alder reaction with 1,3-butadiene	-157	-97
C=CC=Nc1cccs1 + ClCl -> C=CC=Nc1sccc1Cl + Cl	chlorination of the aromatic ring	-113	-111